Relaxed molecules: calculated positions (Å); atoms in no particular order

| atom | x (Å) | y (Å) | z (Å) |
| --- | --- | --- | --- |
| C1 | -0.299 | 1.089 | 0.765 |
| H2 | 1.609 | -1.121 | 1.555 |
| H3 | -1.572 | 1.679 | -0.810 |
| C4 | 1.069 | -1.085 | 0.626 |
| C5 | 0.199 | -0.138 | 0.192 |
| N6 | 1.195 | -2.078 | -0.338 |
| C7 | 0.411 | -1.687 | -1.284 |
| H8 | 0.091 | 1.324 | 1.746 |
| C9 | -1.175 | 1.903 | 0.168 |
| H10 | -1.506 | 2.808 | 0.655 |
| H11 | 0.212 | -2.169 | -2.223 |
| O12 | -0.234 | -0.523 | -1.051 |

SMILES: C=Cc1cnco1

| atom | x (Å) | y (Å) | z (Å) |
| --- | --- | --- | --- |
| H1 | 2.794 | -2.993 | 0.827 |
| H2 | 1.543 | 2.108 | 0.570 |
| H3 | -2.022 | 3.199 | -1.526 |
| C4 | 0.216 | 0.496 | 0.096 |
| C5 | -1.398 | 2.445 | -1.072 |
| O6 | 0.182 | -4.676 | 0.674 |
| C7 | -1.788 | 1.113 | -1.080 |
| C8 | -0.933 | -2.396 | -0.129 |
| H9 | 0.848 | -0.249 | 0.551 |
| F10 | -0.558 | 5.041 | -1.108 |
| F11 | 0.329 | 4.687 | 0.822 |
| C12 | -1.489 | -1.260 | -0.559 |
| C13 | -0.995 | 0.115 | -0.502 |
| C14 | 0.259 | 4.227 | -0.435 |
| H15 | 2.015 | -2.887 | 2.399 |
| H16 | -1.406 | -3.360 | -0.237 |
| C17 | -0.196 | 2.800 | -0.477 |
| F18 | 1.484 | 4.370 | -0.960 |
| H19 | -2.725 | 0.838 | -1.546 |
| C20 | 0.776 | -3.652 | 0.856 |
| H21 | -2.459 | -1.388 | -1.023 |
| O22 | 0.297 | -2.423 | 0.484 |
| C23 | 0.608 | 1.824 | 0.107 |
| C24 | 2.114 | -3.500 | 1.506 |
| H25 | 2.501 | -4.480 | 1.765 |

SMILES: CC(=O)O/C=C\c1ccc(C(F)(F)F)cc1

| atom | x (Å) | y (Å) | z (Å) |
| --- | --- | --- | --- |
| H1 | 2.284 | 1.013 | -0.508 |
| H2 | -2.082 | -0.259 | 2.481 |
| O3 | -2.326 | 1.041 | 0.075 |
| O4 | -1.299 | 0.183 | 2.138 |
| F5 | 2.730 | -1.071 | -1.572 |
| C6 | 0.360 | 0.942 | 0.300 |
| H7 | 1.361 | -1.736 | -0.251 |
| O8 | -1.221 | -1.258 | -0.030 |
| C9 | 1.476 | -0.945 | -0.989 |
| H10 | 0.435 | 1.947 | 0.694 |
| H11 | 0.726 | -1.093 | -1.762 |
| P12 | -1.158 | 0.074 | 0.567 |
| C13 | 1.389 | 0.418 | -0.372 |
| H14 | -2.672 | 0.747 | -0.772 |

SMILES: O=P(O)(O)/C=C\CF

| atom | x (Å) | y (Å) | z (Å) |
| --- | --- | --- | --- |
| C1 | -0.365 | 2.844 | 0.415 |
| H2 | -0.009 | -2.079 | -1.991 |
| H3 | 1.249 | 1.521 | 1.072 |
| C4 | -0.497 | 1.990 | -0.865 |
| C5 | 0.163 | 1.585 | 1.140 |
| H6 | -1.355 | 2.157 | -1.513 |
| F7 | 1.951 | -2.742 | -0.511 |
| H8 | 0.415 | 2.033 | -1.462 |
| H9 | -0.141 | 1.412 | 2.170 |
| H10 | -1.520 | 0.479 | 0.317 |
| C11 | 1.022 | -2.774 | 0.454 |
| F12 | 1.649 | -2.518 | 1.611 |
| C13 | -0.495 | 0.731 | 0.032 |
| C14 | -0.531 | -1.558 | -1.205 |
| H15 | -1.591 | -1.419 | -1.360 |
| C16 | -0.084 | -1.813 | 0.207 |
| F17 | 0.577 | -4.037 | 0.528 |
| H18 | 1.243 | -0.346 | -0.748 |
| H19 | -0.831 | -1.830 | 0.986 |
| C20 | 0.212 | -0.495 | -0.449 |
| H21 | 0.279 | 3.718 | 0.380 |
| H22 | -1.342 | 3.137 | 0.796 |

SMILES: FC(F)(F)[C@@H]1C[C@H]1C1CCC1

| atom | x (Å) | y (Å) | z (Å) |
| --- | --- | --- | --- |
| H1 | 0.701 | -1.939 | 1.855 |
| H2 | 3.432 | -0.636 | -0.929 |
| H3 | -0.385 | 2.323 | -1.469 |
| H4 | 0.442 | -2.799 | -0.352 |
| H5 | 0.034 | 2.987 | 0.208 |
| C6 | -0.180 | -1.064 | -1.418 |
| O7 | -1.780 | -1.778 | 0.196 |
| H8 | -2.647 | 1.580 | 1.883 |
| H9 | -3.169 | 0.314 | -0.318 |
| H10 | -2.147 | 0.740 | -1.725 |
| H11 | 1.551 | -2.261 | -1.650 |
| C12 | 1.659 | -1.106 | 0.170 |
| C13 | -1.387 | 1.435 | 0.161 |
| C14 | 2.629 | -0.119 | -0.401 |
| H15 | 2.137 | 0.531 | -1.127 |
| C16 | 0.900 | -1.941 | -0.838 |
| C17 | -0.532 | 2.294 | -0.399 |
| H18 | 1.941 | -0.606 | 2.196 |
| H19 | 3.067 | 0.499 | 0.379 |
| C20 | -1.440 | -0.888 | -0.550 |
| H21 | -1.420 | 0.332 | 1.998 |
| H22 | -0.962 | 2.032 | 2.177 |
| O23 | -0.101 | -0.490 | -2.480 |
| C24 | 1.420 | -1.223 | 1.478 |
| C25 | -1.610 | 1.345 | 1.639 |
| C26 | -2.150 | 0.435 | -0.681 |

SMILES: C=C(C)CC(=O)C(=O)CC(=C)C

| atom | x (Å) | y (Å) | z (Å) |
| --- | --- | --- | --- |
| O1 | 0.916 | 1.431 | -1.364 |
| H2 | 0.899 | 1.773 | 1.355 |
| O3 | 2.654 | 0.040 | -0.091 |
| C4 | -1.920 | -0.683 | -1.203 |
| S5 | -2.365 | -0.808 | 1.594 |
| C6 | -1.638 | -0.377 | 0.088 |
| H7 | -1.540 | -2.393 | 3.139 |
| C8 | -0.947 | -0.028 | -2.028 |
| O9 | 1.644 | 2.201 | 0.919 |
| H10 | -2.729 | -1.315 | -1.523 |
| O11 | 3.118 | 2.419 | -0.965 |
| P12 | 2.145 | 1.379 | -0.318 |
| H13 | -0.847 | -0.049 | -3.097 |
| H14 | 3.892 | 1.983 | -1.332 |
| O15 | -0.532 | 0.462 | 0.122 |
| C16 | -0.146 | 0.629 | -1.162 |
| C17 | -1.199 | -2.076 | 2.155 |
| H18 | -0.198 | -1.663 | 2.236 |
| H19 | -1.206 | -2.922 | 1.474 |

SMILES: CSc1ccc(OP(=O)(O)O)o1